Reaction enthalpies from bond strengths, calculated (gas phase, 298.15 K, bond dissociation enthalpies in kcal/mol, from a machine-learned potential, ±0.5 kcal/mol):

CCc1cc(F)on1 + S -> Fc1cc(S)no1 + CC
Broken: C-C in CCc1cc(F)on1 108.9, S-H in S 90.9
Formed: C-S in Fc1cc(S)no1 91.7, C-H in CC 101.0
ΔH = 199.8 - 192.7 = 7.1 kcal/mol

CC(C)CNCC=O + Br -> CC(C)CBr + NCC=O
Broken: C-N in CC(C)CNCC=O 83.0, Br-H in Br 87.2
Formed: C-Br in CC(C)CBr 71.8, N-H in NCC=O 100.8
ΔH = 170.2 - 172.6 = -2.4 kcal/mol

C=CCNC(=O)C(N)S + F -> C=CCNF + NC(S)C=O
Broken: N-C in C=CCNC(=O)C(N)S 99.9, F-H in F 136.3
Formed: N-F in C=CCNF 70.6, C-H in NC(S)C=O 90.4
ΔH = 236.2 - 161.0 = 75.2 kcal/mol

C=CCN=CCSC + [H][H] -> CSCC=N + C=CC
Broken: N-C in C=CCN=CCSC 60.9, H-H in [H][H] 104.1
Formed: N-H in CSCC=N 90.3, C-H in C=CC 87.4
ΔH = 165.0 - 177.7 = -12.7 kcal/mol